Heats of reaction (computed, isolated molecules, 298.15 K, ±4 kJ/mol)

| reaction | reaction enthalpy (kJ/mol) |
| --- | --- |
| O=C(NC(O)c1ccccc1)c1ccccc1 + chlorine, ClCl -> O=C(NC(O)c1ccc(Cl)cc1)c1ccccc1 + hydrogen chloride, Cl | -123 |
| O=C(NC(O)c1ccccc1)c1ccccc1 -> O=C(NC(=O)c1ccccc1)c1ccccc1 + hydrogen, [H][H] | 52 |
| O=C(NC(O)c1ccccc1)c1ccccc1 + chlorine, ClCl -> O=C(NC(O)(Cl)c1ccccc1)c1ccccc1 + hydrogen chloride, Cl | -129 |
| O=C(NC(O)c1ccccc1)c1ccccc1 + methane, C -> toluene, Cc1ccccc1 + O=CNC(O)c1ccccc1 | 40 |